## Reaction thermochemistry (calculated, isolated molecules, 298.15 K, from a machine-learned potential, ±3 kJ/mol)

reaction: type; heat of reaction (kJ/mol)
C#Cc1ncc(S)c([N+](=O)[O-])n1 + water, O = C#Cc1ncc(S)cn1 + nitric acid, O[N+](=O)[O-]: reverse of the nitration of the aromatic ring with nitric acid; 103
acetic acid, CC(=O)O + CN=CCO = O=C(O)CN=CCO + methane, C: reverse of the exchange of groups with methane; 0
ethane, CC + CCc1cccc(CC2CC(NO)C2)c1 = CCc1cccc(C(C)C2CC(NO)C2)c1 + methane, C: reverse of the exchange of groups with methane; -19
methanol, CO + Cc1nc(N)co1 = Nc1coc(CO)n1 + methane, C: reverse of the exchange of groups with methane; -15
[N-]=[N+]=CCCC(Cl)CCl + hydrogen chloride, Cl = [N-]=[N+]=CCCCCCl + chlorine, ClCl: reverse of the chlorination of a saturated carbon; 126
CNC1(C(O)OC)CCSC1 = CNC1(C=O)CCSC1 + methanol, CO: reverse of the addition of methanol to the carbonyl group; 55